Reaction thermochemistry, computed (isolated molecules, 298.15 K, machine-learned potential, ±3 kJ/mol)

| reaction | type | ΔH (kJ/mol) | ΔG (kJ/mol) |
| --- | --- | --- | --- |
| CSc1ccc(C(=O)O)[nH]1 + methanol, CO ⇌ COC(=O)c1ccc(SC)[nH]1 + water, O | esterification with methanol | -20.4 | -15.7 |
| CSc1ccc(C(=O)O)[nH]1 + hydrogen peroxide, OO ⇌ CS(=O)c1ccc(C(=O)O)[nH]1 + water, O | oxidation of the sulfur atom with hydrogen peroxide | -206.4 | -199.1 |
| CSc1ccc(C(=O)O)[nH]1 + chlorine, ClCl ⇌ CSc1[nH]c(C(=O)O)cc1Cl + hydrogen chloride, Cl | chlorination of the aromatic ring | -113.5 | -111.2 |
| CSc1ccc(C(=O)O)[nH]1 + methylamine, CN ⇌ CNC(=O)c1ccc(SC)[nH]1 + water, O | condensation of the acid with methylamine | -28.9 | -27.8 |
| OC(=Cc1ccccc1)CC(F)(F)F + water, O ⇌ OC(CC(F)(F)F)C(O)c1ccccc1 | addition of water to the C=C bond | -21.5 | 27.0 |
| OC(=Cc1ccccc1)CC(F)(F)F + nitric acid, O[N+](=O)[O-] ⇌ O=[N+]([O-])c1ccc(C=C(O)CC(F)(F)F)cc1 + water, O | nitration of the aromatic ring with nitric acid | -127.4 | -120.3 |
| OC(=Cc1ccccc1)CC(F)(F)F + methane, C ⇌ CCC(F)(F)F + OC=Cc1ccccc1 | exchange of groups with methane | 19.2 | 9.0 |
| OC(=Cc1ccccc1)CC(F)(F)F + bromine, BrBr ⇌ OC(Br)(CC(F)(F)F)C(Br)c1ccccc1 | addition of bromine to the C=C bond | -89.1 | -35.8 |
| Sc1cc2cccc(Cc3ccccc3)c2[nH]1 + chlorine, ClCl ⇌ Sc1cc2cc(Cl)cc(Cc3ccccc3)c2[nH]1 + hydrogen chloride, Cl | chlorination of the aromatic ring | -123.1 | -120.9 |
| Sc1cc2cccc(Cc3ccccc3)c2[nH]1 + chlorine, ClCl ⇌ Sc1cc2cccc(C(Cl)c3ccccc3)c2[nH]1 + hydrogen chloride, Cl | chlorination of a saturated carbon | -117.4 | -114.4 |
| Sc1cc2cccc(Cc3ccccc3)c2[nH]1 + nitric acid, O[N+](=O)[O-] ⇌ O=[N+]([O-])c1ccccc1Cc1cccc2cc(S)[nH]c12 + water, O | nitration of the aromatic ring with nitric acid | -116.5 | -106.6 |
| Sc1cc2cccc(Cc3ccccc3)c2[nH]1 + chlorine, ClCl ⇌ Sc1[nH]c2c(Cc3ccccc3)cccc2c1Cl + hydrogen chloride, Cl | chlorination of the aromatic ring | -115.0 | -113.5 |
| O=S(=O)(Nc1ccccc1)c1cc2cnccc2c(B(O)O)n1 + chlorine, ClCl ⇌ O=S(=O)(Nc1ccccc1Cl)c1cc2cnccc2c(B(O)O)n1 + hydrogen chloride, Cl | chlorination of the aromatic ring | -104.2 | -100.2 |
| O=S(=O)(Nc1ccccc1)c1cc2cnccc2c(B(O)O)n1 + chlorine, ClCl ⇌ O=S(=O)(Nc1ccccc1)c1nc(B(O)O)c2ccncc2c1Cl + hydrogen chloride, Cl | chlorination of the aromatic ring | -96.3 | -92.9 |
| O=S(=O)(Nc1ccccc1)c1cc2cnccc2c(B(O)O)n1 + nitric acid, O[N+](=O)[O-] ⇌ O=[N+]([O-])c1cccc(NS(=O)(=O)c2cc3cnccc3c(B(O)O)n2)c1 + water, O | nitration of the aromatic ring with nitric acid | -123.3 | -115.4 |
| O=S(=O)(Nc1ccccc1)c1cc2cnccc2c(B(O)O)n1 + nitric acid, O[N+](=O)[O-] ⇌ O=[N+]([O-])c1cc2c(B(O)O)nc(S(=O)(=O)Nc3ccccc3)cc2cn1 + water, O | nitration of the aromatic ring with nitric acid | -112.8 | -106.1 |
| COC=C(c1ccncc1)C1CC1 + nitric acid, O[N+](=O)[O-] ⇌ COC=C(c1ccncc1[N+](=O)[O-])C1CC1 + water, O | nitration of the aromatic ring with nitric acid | -114.4 | -106.7 |
| COC=C(c1ccncc1)C1CC1 + bromine, BrBr ⇌ COC(Br)C(Br)(c1ccncc1)C1CC1 | addition of bromine to the C=C bond | -104.8 | -52.8 |
| COC=C(c1ccncc1)C1CC1 + hydrogen chloride, Cl ⇌ COCC(Cl)(c1ccncc1)C1CC1 | addition of hydrogen chloride to the C=C bond | -38.4 | 9.4 |
| COC=C(c1ccncc1)C1CC1 + methane, C ⇌ COC=CC1CC1 + Cc1ccncc1 | exchange of groups with methane | 21.9 | 10.2 |
| CC(=O)ON1CCC(C=O)CC1=O + chlorine, ClCl ⇌ CC(=O)ON1CC(Cl)C(C=O)CC1=O + hydrogen chloride, Cl | chlorination of a saturated carbon | -118.3 | -114.7 |
| CC(=O)ON1CCC(C=O)CC1=O + hydroxylamine, NO ⇌ CC(=O)ON1CCC(C=NO)CC1=O + water, O | oxime formation | -55.3 | -48.4 |
| CC(=O)ON1CCC(C=O)CC1=O + hydrogen peroxide, OO ⇌ CC(=O)ON1CCC(C(=O)O)CC1=O + water, O | oxidation of the C(=O)-H group with hydrogen peroxide | -369.9 | -363.2 |
| CC(=O)ON1CCC(C=O)CC1=O + hydrogen cyanide, C#N ⇌ CC(=O)ON1CCC(C(O)C#N)CC1=O | addition of hydrogen cyanide to the carbonyl group | -57.3 | -8.7 |
| CN(C)c1ccc2ccc(O)cc2n1 + nitric acid, O[N+](=O)[O-] ⇌ CN(C)c1ccc2c([N+](=O)[O-])cc(O)cc2n1 + water, O | nitration of the aromatic ring with nitric acid | -114.4 | -108.9 |
| CN(C)c1ccc2ccc(O)cc2n1 + chlorine, ClCl ⇌ CN(C)c1nc2cc(O)ccc2cc1Cl + hydrogen chloride, Cl | chlorination of the aromatic ring | -105.3 | -99.9 |
| CN(C)c1ccc2ccc(O)cc2n1 + nitric acid, O[N+](=O)[O-] ⇌ CN(C)c1nc2cc(O)ccc2cc1[N+](=O)[O-] + water, O | nitration of the aromatic ring with nitric acid | -101.9 | -92.9 |
| CN(C)c1ccc2ccc(O)cc2n1 + chlorine, ClCl ⇌ CN(C)c1ccc2ccc(O)c(Cl)c2n1 + hydrogen chloride, Cl | chlorination of the aromatic ring | -127.1 | -124.2 |
| [N-]=[N+]=Cc1ncccc1C=O + chlorine, ClCl ⇌ [N-]=[N+]=Cc1nccc(Cl)c1C=O + hydrogen chloride, Cl | chlorination of the aromatic ring | -111.8 | -110.1 |
| [N-]=[N+]=Cc1ncccc1C=O + methylamine, CN ⇌ CN=Cc1cccnc1C=[N+]=[N-] + water, O | imine formation with methylamine | -20.9 | -15.7 |
| [N-]=[N+]=Cc1ncccc1C=O + hydroxylamine, NO ⇌ [N-]=[N+]=Cc1ncccc1C=NO + water, O | oxime formation | -41.9 | -39.9 |
| [N-]=[N+]=Cc1ncccc1C=O + methanol, CO ⇌ COC(O)c1cccnc1C=[N+]=[N-] | addition of methanol to the carbonyl group | -31.5 | 20.6 |
| OCCCCCc1ccc(C(F)(F)F)cc1 + methane, C ⇌ Cc1ccc(CCCCCO)cc1 + fluoroform, FC(F)F | exchange of groups with methane | 24.9 | 12.7 |
| OCCCCCc1ccc(C(F)(F)F)cc1 + chlorine, ClCl ⇌ OCCCC(Cl)Cc1ccc(C(F)(F)F)cc1 + hydrogen chloride, Cl | chlorination of a saturated carbon | -132.4 | -128.2 |
| OCCCCCc1ccc(C(F)(F)F)cc1 ⇌ C=CCCCc1ccc(C(F)(F)F)cc1 + water, O | loss of water | 31.9 | -15.3 |
| OCCCCCc1ccc(C(F)(F)F)cc1 ⇌ O=CCCCCc1ccc(C(F)(F)F)cc1 + hydrogen, [H][H] | loss of hydrogen from the alcohol | 67.3 | 29.5 |
| N#Cc1cccnc1B(O)O + methane, C ⇌ hydrogen cyanide, C#N + Cc1cccnc1B(O)O | exchange of groups with methane | 24.7 | 22.6 |
| N#Cc1cccnc1B(O)O + water, O ⇌ NC(=O)c1cccnc1B(O)O | addition of water to the C≡N bond | -77.3 | -27.2 |
| N#Cc1cccnc1B(O)O + nitric acid, O[N+](=O)[O-] ⇌ N#Cc1ccc([N+](=O)[O-])nc1B(O)O + water, O | nitration of the aromatic ring with nitric acid | -111.9 | -106.6 |
| N#Cc1cccnc1B(O)O + chlorine, ClCl ⇌ N#Cc1ccc(Cl)nc1B(O)O + hydrogen chloride, Cl | chlorination of the aromatic ring | -125.9 | -124.0 |
| CS(=O)(=O)c1cc(Cl)cc(CO)c1 + chlorine, ClCl ⇌ CS(=O)(=O)c1cc(Cl)cc(C(O)Cl)c1 + hydrogen chloride, Cl | chlorination of a saturated carbon | -135.9 | -131.7 |
| CS(=O)(=O)c1cc(Cl)cc(CO)c1 + nitric acid, O[N+](=O)[O-] ⇌ CS(=O)(=O)c1cc(CO)cc(Cl)c1[N+](=O)[O-] + water, O | nitration of the aromatic ring with nitric acid | -81.3 | -74.4 |
| CS(=O)(=O)c1cc(Cl)cc(CO)c1 + chlorine, ClCl ⇌ O=S(=O)(CCl)c1cc(Cl)cc(CO)c1 + hydrogen chloride, Cl | chlorination of a saturated carbon | -96.3 | -93.5 |
| CS(=O)(=O)c1cc(Cl)cc(CO)c1 + chlorine, ClCl ⇌ CS(=O)(=O)c1cc(CO)cc(Cl)c1Cl + hydrogen chloride, Cl | chlorination of the aromatic ring | -98.7 | -95.3 |
| CC(=O)ON1CCOC(S)C1 + chlorine, ClCl ⇌ CC(=O)ON1CC(S)OC(Cl)C1 + hydrogen chloride, Cl | chlorination of a saturated carbon | -122.1 | -120.0 |
| CC(=O)ON1CCOC(S)C1 + chlorine, ClCl ⇌ CC(=O)ON1CCOC(S)(Cl)C1 + hydrogen chloride, Cl | chlorination of a saturated carbon | -120.7 | -116.1 |
| CC(=O)ON1CCOC(S)C1 + methane, C ⇌ ethane, CC + O=CON1CCOC(S)C1 | exchange of groups with methane | 39.6 | 39.1 |